Reaction thermochemistry (calculated, gas phase, 298.15 K, machine-learned potential, ±3 kJ/mol):

| reaction | type | ΔH (kJ/mol) |
| --- | --- | --- |
| C=CC1CN(SC)CCO1 + hydrogen bromide (Br) = CSN1CCOC(C(C)Br)C1 | addition of hydrogen bromide to the C=C bond | -82.7 |
| C=CC1CN(SC)CCO1 + chlorine (ClCl) = C=CC1CN(SCCl)CCO1 + hydrogen chloride (Cl) | chlorination of a saturated carbon | -113.4 |
| C=CC1CN(SC)CCO1 + water (O) = CSN1CCOC(C(C)O)C1 | addition of water to the C=C bond | -56.0 |
| C=CC1CN(SC)CCO1 + chlorine (ClCl) = C=CC1CN(SC)C(Cl)CO1 + hydrogen chloride (Cl) | chlorination of a saturated carbon | -138.1 |
| C=CC1CN(SC)CCO1 + 1,3-butadiene (C=CC=C) = CSN1CCOC(C2CC=CCC2)C1 | Diels-Alder reaction with 1,3-butadiene | -169.7 |
| C=CC1CN(SC)CCO1 + hydrogen chloride (Cl) = CSN1CCOC(CCCl)C1 | addition of hydrogen chloride to the C=C bond | -69.5 |
| C=CC1CN(SC)CCO1 + methane (C) = ethylene (C=C) + CSN1CCOC(C)C1 | exchange of groups with methane | 14.6 |
| C=CC1CN(SC)CCO1 + hydrogen ([H][H]) = CCC1CN(SC)CCO1 | hydrogenation of the C=C bond | -132.2 |